**Bond dissociation enthalpies of Oc1cnon1, calculated (gas phase, 298.15 K, from a machine-learned potential, ±1.8 kJ/mol)**

bond: radicals formed | bond dissociation enthalpy (kJ/mol)
C-H: Oc1[c]non1 + hydrogen atom, [H] | 504
C-O: hydroxyl radical, [OH] + [c]1cnon1 | 494
O-H: [O]c1cnon1 + hydrogen atom, [H] | 389